# Computed bond dissociation enthalpies (isolated molecules, 298.15 K, ±0.5 kcal/mol)

## O=CCC(=O)C(F)(F)F

bond: radicals formed; bond dissociation enthalpy (kcal/mol)
- C-F: O=CCC(=O)[C](F)F + [F]; 115.7
- C-H: O=[C]CC(=O)C(F)(F)F + [H]; 89.8
- C-H: O=C[CH]C(=O)C(F)(F)F + [H]; 89.5
- C-C: O=[C]CC=O + F[C](F)F; 83.3
- C-C: [CH2]C=O + O=[C]C(F)(F)F; 77.8
- C-C: [CH]=O + [CH2]C(=O)C(F)(F)F; 73.6

## C1CC2CCC(C1)C2

- C-H: C1C[C]2CCC(C1)C2 + [H]; 102.5
- C-H: [CH]1C2CCCC1CC2 + [H]; 101.3
- C-H: [CH]1CCC2CCC1C2 + [H]; 99.0
- C-H: [CH]1CC2CCCC1C2 + [H]; 97.7
- C-H: [CH]1CC2CCC(C1)C2 + [H]; 97.5

## COCN(C)N=O

- C-H: [CH2]OCN(C)N=O + [H]; 99.0
- C-H: [CH2]N(COC)N=O + [H]; 91.3
- C-H: CO[CH]N(C)N=O + [H]; 90.3
- C-O: [CH3] + CN(C[O])N=O; 85.6
- C-O: C[O] + [CH2]N(C)N=O; 78.7
- C-N: COC[N]N=O + [CH3]; 71.5
- C-N: [CH2]OC + C[N]N=O; 69.8
- N-N: C[N]COC + [N]=O; 47.1